Reaction energies (calculated, isolated molecules, 298.15 K, ±0.9 kcal/mol)

reaction	reaction enthalpy (kcal/mol)	ΔG (kcal/mol)
C=CCSC=Cc1ccc(C(F)(F)F)cc1 + bromine (BrBr) → FC(F)(F)c1ccc(C=CSCC(Br)CBr)cc1	-28.9	-16.0
C=CCSC=Cc1ccc(C(F)(F)F)cc1 + chlorine (ClCl) → C=CCSC=Cc1ccc(C(F)(F)F)c(Cl)c1 + hydrogen chloride (Cl)	-26.3	-25.4
C=CCSC=Cc1ccc(C(F)(F)F)cc1 + hydrogen peroxide (OO) → C=CCS(=O)C=Cc1ccc(C(F)(F)F)cc1 + water (O)	-49.6	-48.2
C=CCSC=Cc1ccc(C(F)(F)F)cc1 + water (O) → C=CCSC(O)Cc1ccc(C(F)(F)F)cc1	-7.6	3.9